Calculated reaction thermochemistry (isolated molecules, 298.15 K, ±3 kJ/mol)

reaction: ΔH (kJ/mol); ΔG (kJ/mol); log10 K
Cc1cccc(OCC(C)(C)C)c1 + ClCl ⇌ Cc1cc(Cl)cc(OCC(C)(C)C)c1 + Cl: -125; -122; 21.4
N#CCC(N)C(=O)NCOc1ccccc1 + ClCl ⇌ N#CCC(N)C(=O)NCOc1ccc(Cl)cc1 + Cl: -115; -115; 20.2
Nc1ccc(CP(=O)(O)O)cc1 + O[N+](=O)[O-] ⇌ Nc1ccc(CP(=O)(O)O)c([N+](=O)[O-])c1 + O: -126; -115; 20.1
CC(=O)C(O)[SiH3] + O ⇌ CC(O)(O)C(O)[SiH3]: -18; 34; -5.9